A relaxed molecule, computed positions (pm). Atoms in the order of the SMILES, hydrogens last

**CC[SiH2]OCCO**

C1: at (81.7, 240.6, -100.6)
C2: at (156.8, 110.7, -130.9)
Si3: at (140.5, -17.1, 2.2)
O4: at (-19.9, -48.7, 20.2)
C5: at (-66.7, -142.5, 116.3)
C6: at (-217.5, -142.0, 110.6)
O7: at (-263.9, -176.0, -18.4)
H8: at (117.5, 286.2, -8.2)
H9: at (94.5, 313.5, -180.5)
H10: at (-25.0, 222.3, -88.8)
H11: at (121.5, 67.3, -224.8)
H12: at (263.4, 130.8, -145.1)
H13: at (194.6, 32.4, 131.0)
H14: at (212.5, -141.8, -32.5)
H15: at (-28.9, -242.1, 92.2)
H16: at (-32.8, -114.7, 216.6)
H17: at (-254.3, -43.6, 140.8)
H18: at (-257.3, -216.4, 179.4)
H19: at (-216.9, -118.9, -79.7)